## Conformers, calculated (gas phase, atoms numbered as in the SMILES, hydrogens last, ±0.1 kcal/mol)

### O[C@H](/C=C\OC(F)(F)F)C1CCC1

{"conformer": "1", "shape": "H14-O1-C2-C3 -62°; O1-C2-C3-C4 130°; C3-C4-O5-C6 178°; C4-O5-C6-F7 59°; O1-C2-C10-C11 -68°", "delta_e_kcal_per_mol": 0.00}
{"conformer": "2", "shape": "H14-O1-C2-C3 -60°; O1-C2-C3-C4 126°; C3-C4-O5-C6 177°; C4-O5-C6-F7 179°; O1-C2-C10-C11 -51°", "delta_e_kcal_per_mol": 0.22}
{"conformer": "3", "shape": "H14-O1-C2-C3 -61°; O1-C2-C3-C4 129°; C3-C4-O5-C6 177°; C4-O5-C6-F7 179°; O1-C2-C10-C11 -168°", "delta_e_kcal_per_mol": 0.38}
{"conformer": "4", "shape": "H14-O1-C2-C3 -58°; O1-C2-C3-C4 134°; C3-C4-O5-C6 -163°; C4-O5-C6-F7 178°; O1-C2-C10-C11 180°", "delta_e_kcal_per_mol": 0.88}
{"conformer": "5", "shape": "H14-O1-C2-C3 -175°; O1-C2-C3-C4 151°; C3-C4-O5-C6 -167°; C4-O5-C6-F7 180°; O1-C2-C10-C11 55°", "delta_e_kcal_per_mol": 1.00}

### O[C@H](/C=C\OC(F)(F)F)[C@@H]1CO1

{"conformer": "1", "shape": "H13-O1-C2-C3 165°; O1-C2-C3-C4 149°; C3-C4-O5-C6 -168°; C4-O5-C6-F7 -60°; O1-C2-C10-C11 32°; hydrogen bond O1-H···O12 2.21 Å", "delta_e_kcal_per_mol": 0.00}
{"conformer": "2", "shape": "H13-O1-C2-C3 165°; O1-C2-C3-C4 152°; C3-C4-O5-C6 -169°; C4-O5-C6-F7 -60°; O1-C2-C10-C11 33°; hydrogen bond O1-H···O12 2.21 Å", "delta_e_kcal_per_mol": 0.00}
{"conformer": "3", "shape": "H13-O1-C2-C3 70°; O1-C2-C3-C4 124°; C3-C4-O5-C6 -171°; C4-O5-C6-F7 179°; O1-C2-C10-C11 144°", "delta_e_kcal_per_mol": 1.80}
{"conformer": "4", "shape": "H13-O1-C2-C3 70°; O1-C2-C3-C4 123°; C3-C4-O5-C6 -162°; C4-O5-C6-F7 -61°; O1-C2-C10-C11 145°", "delta_e_kcal_per_mol": 1.84}
{"conformer": "5", "shape": "H13-O1-C2-C3 -56°; O1-C2-C3-C4 123°; C3-C4-O5-C6 173°; C4-O5-C6-F7 179°; O1-C2-C10-C11 -97°", "delta_e_kcal_per_mol": 2.62}

### O[C@H](/C=C/Oc1ccccc1)C(F)(F)F

{"conformer": "1", "shape": "H16-O1-C2-C3 -175°; O1-C2-C3-C4 3°; C3-C4-O5-C6 155°; C4-O5-C6-C7 -29°; O1-C2-C12-F13 -176°", "delta_e_kcal_per_mol": 0.00}
{"conformer": "2", "shape": "H16-O1-C2-C3 -177°; O1-C2-C3-C4 -4°; C3-C4-O5-C6 5°; C4-O5-C6-C7 79°; O1-C2-C12-F13 -58°", "delta_e_kcal_per_mol": 0.33}
{"conformer": "3", "shape": "H16-O1-C2-C3 -177°; O1-C2-C3-C4 0°; C3-C4-O5-C6 2°; C4-O5-C6-C7 89°; O1-C2-C12-F13 -176°", "delta_e_kcal_per_mol": 0.34}
{"conformer": "4", "shape": "H16-O1-C2-C3 62°; O1-C2-C3-C4 13°; C3-C4-O5-C6 155°; C4-O5-C6-C7 -31°; O1-C2-C12-F13 60°", "delta_e_kcal_per_mol": 0.60}
{"conformer": "5", "shape": "H16-O1-C2-C3 61°; O1-C2-C3-C4 10°; C3-C4-O5-C6 1°; C4-O5-C6-C7 83°; O1-C2-C12-F13 180°", "delta_e_kcal_per_mol": 0.63}